**Isomers (computed, isolated molecules, 298.15 K)**

C13H10BrF3N2O4 (±0.3 kcal/mol):

isomer	enthalpy above the lowest of these (kcal/mol)
O=C(Nc1cc2oncc2cc1Br)[C@H]1COC[C@H]1OC(F)(F)F	1.5
O=C(Nc1cc2oncc2cc1Br)[C@H]1COC[C@@H]1OC(F)(F)F	0.0

C3H4FN3 (±0.17 kcal/mol):

isomer	enthalpy above the lowest of these (kcal/mol)
[N-]=[N+]=N/C=C\CF	0.1
[N-]=[N+]=N/C=C/CF	0.0

C16H18N4OS (±0.3 kcal/mol):

isomer	enthalpy above the lowest of these (kcal/mol)
N#COC[C@H](Nc1cnc[nH]1)[C@@H]1C[C@H]1CSc1ccccc1	1.7
N#COC[C@H](Nc1cnc[nH]1)[C@H]1C[C@@H]1CSc1ccccc1	1.1
N#COC[C@H](Nc1cnc[nH]1)[C@@H]1C[C@@H]1CSc1ccccc1	0.0
N#COC[C@H](Nc1cnc[nH]1)[C@H]1C[C@H]1CSc1ccccc1	1.2

C10H17N5S (±0.7 kcal/mol):

isomer	enthalpy above the lowest of these (kcal/mol)
CN(c1cnn[nH]1)[C@H]1CCC[C@H]2SCN[C@@H]21	6.8
CN[C@H]1CCN[C@@H](NCc2cnccn2)S1	0.0